Tautomeric equilibria, calculated (isolated molecules, 298.15 K, ±0.018 eV)

tautomer A: tautomer B; ΔH (A to B) (eV); ΔG (A to B) (eV)
N#CC1NC(=O)NC1=O: N#Cc1[nH]c(=O)[nH]c1O; 0.552; 0.528
N#CC1NC(=O)NC1=O: N#CC1NC(=O)N=C1O; 0.670; 0.679
N#CC1NC(=O)NC1=O: N#CC1NC(O)=NC1=O; 0.711; 0.721
N#CC1NC(=O)NC1=O: N#Cc1[nH]c(O)nc1O; 0.724; 0.730